## Conformers (calculated, gas phase, atoms numbered as in the SMILES, hydrogens last, ±0.004 eV)

### C=C(C)/C=C/N(C)Cc1ccc([N+](=O)[O-])cc1

| conformer | shape | relative energy (eV) |
| --- | --- | --- |
| 1 | C1-C2-C4-C5 -180°; C4-C5-N6-C7 6°; C5-N6-C8-C9 -88°; N6-C8-C9-C10 -131°; C11-C12-N13-O14 2° | 0.000 |
| 2 | C1-C2-C4-C5 -180°; C4-C5-N6-C7 8°; C5-N6-C8-C9 152°; N6-C8-C9-C10 140°; C11-C12-N13-O14 -180° | 0.000 |
| 3 | C1-C2-C4-C5 179°; C4-C5-N6-C7 -148°; C5-N6-C8-C9 74°; N6-C8-C9-C10 -155°; C11-C12-N13-O14 -180° | 0.018 |
| 4 | C1-C2-C4-C5 179°; C4-C5-N6-C7 157°; C5-N6-C8-C9 84°; N6-C8-C9-C10 -20°; C11-C12-N13-O14 0° | 0.038 |

### NN[C@H]1SCN[C@]2(CCO)CCCC[C@H]12

| conformer | shape | relative energy (eV) |
| --- | --- | --- |
| 1 | H16-N1-N2-C3 159°; N1-N2-C3-S4 68°; N6-C7-C8-C9 -67°; C7-C8-C9-O10 62°; C8-C9-O10-H27 -38°; N2 on C3 equatorial; C8 on C7 equatorial; C11 on C7 axial; C14 on C15 equatorial; N6 on C7 equatorial; C8 on C7 axial; C3 on C15 axial; hydrogen bond O10-H···N6 1.97 Å | 0.000 |
| 2 | H16-N1-N2-C3 160°; N1-N2-C3-S4 67°; N6-C7-C8-C9 74°; C7-C8-C9-O10 -168°; C8-C9-O10-H27 -59°; N2 on C3 equatorial; C8 on C7 equatorial; C11 on C7 axial; C14 on C15 equatorial; N6 on C7 equatorial; C8 on C7 axial; C3 on C15 axial | 0.188 |
| 3 | H16-N1-N2-C3 34°; N1-N2-C3-S4 -58°; N6-C7-C8-C9 62°; C7-C8-C9-O10 -179°; C8-C9-O10-H27 63° | 0.188 |
| 4 | H16-N1-N2-C3 -80°; N1-N2-C3-S4 68°; N6-C7-C8-C9 -178°; C7-C8-C9-O10 -175°; C8-C9-O10-H27 57°; N2 on C3 axial; C8 on C7 axial; C11 on C7 equatorial; C14 on C15 axial; N6 on C7 axial; C8 on C7 equatorial; C3 on C15 equatorial | 0.228 |
| 5 | H16-N1-N2-C3 -168°; N1-N2-C3-S4 77°; N6-C7-C8-C9 -173°; C7-C8-C9-O10 -69°; C8-C9-O10-H27 -176°; N2 on C3 axial; C8 on C7 axial; C11 on C7 equatorial; C14 on C15 axial; N6 on C7 axial; C8 on C7 equatorial; C3 on C15 equatorial; hydrogen bond N2-H···O10 2.22 Å | 0.291 |